Deprotonation enthalpy by substituent (calculated, isolated molecules, 298.15 K, ±2 kJ/mol)

substituent: molecule; product; deprotonation enthalpy (kJ/mol)
- nitro: CC(C)(C)CC#CC[N+](=O)[O-]; CC(C)(C)CC#C[CH-][N+](=O)[O-]; 1428
- formyl: CC(C)(C)CC#CCC=O; CC(C)(C)CC#C[CH-]C=O; 1455
- carboxy: CC(C)(C)CC#CCC(=O)O; CC(C)(C)CC#C[CH-]C(=O)O; 1469
- methylsulfonyl: CC(C)(C)CC#CCS(C)(=O)=O; CC(C)(C)CC#C[CH-]S(C)(=O)=O; 1471
- acetyl: CC(=O)CC#CCC(C)(C)C; CC(=O)[CH-]C#CCC(C)(C)C; 1471
- cyano: CC(C)(C)CC#CCC#N; CC(C)(C)CC#C[CH-]C#N; 1473
- methoxycarbonyl: COC(=O)CC#CCC(C)(C)C; COC(=O)[CH-]C#CCC(C)(C)C; 1483
- carbamoyl: CC(C)(C)CC#CCC(N)=O; CC(C)(C)CC#C[CH-]C(N)=O; 1494